**Conformers (computed, gas phase, atoms numbered as in the SMILES, hydrogens last, from a machine-learned potential, ±0.004 eV)**

Cc1ccc(NC(=O)c2snnc2/C=N\O)nn1:

{"conformer": "1", "shape": "C4-C5-N6-C7 -9°; C5-N6-C7-O8 0°; N6-C7-C9-S10 154°; N12-C13-C14-N15 -120°; C14-N15-O16-H26 -176°; hydrogen bond N6-H···O16 1.81 Å", "delta_e_ev": 0.000}
{"conformer": "2", "shape": "C4-C5-N6-C7 10°; C5-N6-C7-O8 -4°; N6-C7-C9-S10 59°; N12-C13-C14-N15 -144°; C14-N15-O16-H26 179°", "delta_e_ev": 0.082}
{"conformer": "3", "shape": "C4-C5-N6-C7 3°; C5-N6-C7-O8 1°; N6-C7-C9-S10 27°; N12-C13-C14-N15 -2°; C14-N15-O16-H26 1°; hydrogen bond O16-H···N12 1.81 Å", "delta_e_ev": 0.112}
{"conformer": "4", "shape": "C4-C5-N6-C7 5°; C5-N6-C7-O8 -2°; N6-C7-C9-S10 2°; N12-C13-C14-N15 46°; C14-N15-O16-H26 180°", "delta_e_ev": 0.197}

Cc1ccc(N[C@@]2(N(C)C)CSCC[C@H]2B(O)O)cc1B(O)O:

{"conformer": "1", "shape": "C4-C5-N6-C7 -156°; C5-N6-C7-N8 39°; N6-C7-N8-C9 68°; C14-C15-B16-O17 48°; C15-B16-O17-H43 -179°; N6 on C7 equatorial; N8 on C7 axial; B16 on C15 axial", "delta_e_ev": 0.000}
{"conformer": "2", "shape": "C4-C5-N6-C7 -44°; C5-N6-C7-N8 78°; N6-C7-N8-C9 67°; C14-C15-B16-O17 92°; C15-B16-O17-H43 -178°; N6 on C7 equatorial; N8 on C7 axial; B16 on C15 axial", "delta_e_ev": 0.186}